## Enthalpies of isomers of C9H13FO, computed (isolated molecules, 298.15 K, from a machine-learned potential, ±0.9 kJ/mol)

| isomer | enthalpy above the lowest of these (kJ/mol) |
| --- | --- |
| C=C(F)CO/C=C\C1CCC1 | 3 |
| C=C(F)CO/C=C/C1CCC1 | 0 |